Isomers of C10H16F2S (computed, gas phase, 298.15 K, ±1 kJ/mol):

| isomer | relative enthalpy (kJ/mol) |
| --- | --- |
| FC(F)[C@@]12CCCC[C@H]1CSCC2 | 1 |
| FC(F)[C@@]12CCCC[C@@H]1CSCC2 | 0 |